**Tautomeric equilibria, calculated (isolated molecules, 298.15 K, machine-learned potential, ±0.5 kcal/mol)**

tautomer A: tautomer B | ΔH (A to B) (kcal/mol) | ΔG (A to B) (kcal/mol)
- CC(=O)CCCCCBr: CC(O)=CCCCCBr | 10.6 | 11.3
- CC(=O)CCCCCBr: C=C(O)CCCCCBr | 12.1 | 12.5
- CC(=O)CCCCCC(N)=O: C=C(O)CCCCCC(=N)O | 26.9 | 27.0
- CC(=O)CCCCCC(N)=O: CC(O)=CCCCCC(N)=O | 13.1 | 13.1
- CC(=O)CCCCCC(N)=O: CC(=O)CCCCC=C(N)O | 26.2 | 25.0
- CC(=O)CCCCCC(N)=O: C=C(O)CCCCC=C(N)O | 37.4 | 37.8
- CC(=O)CCCCCC1CC1: CC(O)=CCCCCC1CC1 | 10.2 | 10.2
- CC(=O)CCCCCC1CC1: C=C(O)CCCCCC1CC1 | 12.4 | 12.9